# Geometry, calculated (isolated molecules, Å, at the energy minimum)

18
C6H8N2O2
C 0.22 0.47 0.45
N -0.20 0.93 1.60
C -1.61 -0.99 0.23
H -2.19 -1.75 -0.28
C 0.13 -0.98 -1.61
C 2.05 1.92 0.70
C -2.02 -0.46 1.46
H 1.14 -1.37 -1.43
H 0.23 -0.13 -2.29
O -0.72 -1.97 -2.15
H -0.34 -2.27 -2.98
H 1.43 2.80 0.83
N -1.35 0.47 2.12
H -2.93 -0.79 1.94
C -0.45 -0.52 -0.31
H 2.94 2.17 0.13
H 2.32 1.53 1.68
O 1.37 0.94 -0.08

Structure: COc1nnccc1CO